Calculated electron affinities of radicals (gas phase, 298.15 K, ±2 kJ/mol):

radical: anion, electron affinity (kJ/mol)
- [CH2]C(=O)NCNC(=O)C(N)NC(C)=O: [CH2-]C(=O)NCNC(=O)C(N)NC(C)=O, 219.2
- CC(=O)[N]CNC(=O)C(N)NC(C)=O: CC(=O)[N-]CNC(=O)C(N)NC(C)=O, 319.7
- CC(=O)NC[N]C(=O)C(N)NC(C)=O: CC(=O)NC[N-]C(=O)C(N)NC(C)=O, 350.3
- CC(=O)NCNC(=O)[C](N)NC(C)=O: CC(=O)NCNC(=O)[C-](N)NC(C)=O, 164.1
- CC(=O)NCNC(=O)C([NH])NC(C)=O: CC(=O)NCNC(=O)C([NH-])NC(C)=O, 236.9
- CC(=O)[N]C(N)C(=O)NCNC(C)=O: CC(=O)[N-]C(N)C(=O)NCNC(C)=O, 347.6
- [CH2]C(=O)NC(N)C(=O)NCNC(C)=O: [CH2-]C(=O)NC(N)C(=O)NCNC(C)=O, 216.5
- CC([O])C(O)C#N: CC([O-])C(O)C#N, 310.9
- CC(O)[C](O)C#N: CC(O)[C-](O)C#N, 136.3
- CC(O)C([O])C#N: CC(O)C([O-])C#N, 322.3
- [CH2]C(=O)c1ccc2cccc(C(C)(C)C)c2c1: [CH2-]C(=O)c1ccc2cccc(C(C)(C)C)c2c1, 215.6